Computed positions (Å) and forces (eV/Å, ±0.009), a distorted molecule. Atoms in the order of the SMILES, hydrogens last

**C=C(CO/C=C\C=O)OC(C)=O**

Energy above the relaxed shape: 1.338 eV

atom x y z Fx Fy Fz
C1 -2.939 1.063 0.381 0.010 -0.013 -0.005
C2 -1.739 0.498 0.405 -0.021 -0.019 0.036
C3 -1.497 -0.974 0.546 -0.077 -0.001 -0.094
O4 -0.615 -1.433 -0.477 -1.275 0.120 0.797
C5 0.672 -1.595 -0.114 -4.731 0.511 2.623
C6 1.470 -1.638 -1.080 11.231 -1.828 1.280
C7 1.474 -1.519 -2.447 -2.274 0.645 -3.125
O8 2.385 -1.578 -3.250 0.325 -0.119 0.631
O9 -0.619 1.297 0.186 0.012 0.002 0.002
C10 0.359 1.297 1.130 -0.016 0.030 -0.043
C11 1.537 2.090 0.662 -0.023 0.003 -0.030
O12 0.266 0.710 2.174 0.005 -0.036 0.031
H13 -3.823 0.449 0.445 -0.001 0.002 0.004
H14 -3.046 2.132 0.297 -0.005 0.022 -0.008
H15 -2.440 -1.497 0.417 -0.036 0.007 0.029
H16 -1.081 -1.207 1.525 -0.004 0.001 0.013
H17 0.853 -1.672 0.954 0.306 -0.032 -0.199
H18 2.673 -1.859 -0.653 -3.336 0.622 -1.244
H19 0.442 -1.332 -2.780 -0.120 0.086 -0.726
H20 2.061 1.508 -0.095 0.003 0.008 -0.003
H21 2.199 2.281 1.497 0.018 0.003 0.024
H22 1.211 3.020 0.203 0.008 -0.014 0.008